# Conformers (computed, gas phase, atoms numbered as in the SMILES, hydrogens last, ±0.1 kcal/mol)

## COCNS(=O)(=O)c1cccc(O)c1

conformer,shape,energy above the lowest (kcal/mol)
1,C1-O2-C3-N4 69°; O2-C3-N4-S5 -125°; C3-N4-S5-O6 42°; N4-S5-C8-C9 -84°; C11-C12-O13-H24 -178°,0.00
2,C1-O2-C3-N4 69°; O2-C3-N4-S5 -125°; C3-N4-S5-O6 -156°; N4-S5-C8-C9 -99°; C11-C12-O13-H24 -178°,0.29
3,C1-O2-C3-N4 70°; O2-C3-N4-S5 -124°; C3-N4-S5-O6 40°; N4-S5-C8-C9 -88°; C11-C12-O13-H24 -1°,0.34
4,C1-O2-C3-N4 69°; O2-C3-N4-S5 -122°; C3-N4-S5-O6 39°; N4-S5-C8-C9 90°; C11-C12-O13-H24 1°,0.36
5,C1-O2-C3-N4 70°; O2-C3-N4-S5 -123°; C3-N4-S5-O6 -157°; N4-S5-C8-C9 -101°; C11-C12-O13-H24 -1°,0.68

## COc1cccc(S(=O)(=O)NCC(C)(C)C)c1

conformer,shape,energy above the lowest (kcal/mol)
1,C1-O2-C3-C4 179°; C6-C7-S8-O9 -165°; C7-S8-N11-C12 60°; S8-N11-C12-C13 154°; N11-C12-C13-C14 58°,0.00
2,C1-O2-C3-C4 -180°; C6-C7-S8-O9 155°; C7-S8-N11-C12 61°; S8-N11-C12-C13 153°; N11-C12-C13-C14 177°,0.02
3,C1-O2-C3-C4 -1°; C6-C7-S8-O9 29°; C7-S8-N11-C12 -62°; S8-N11-C12-C13 -152°; N11-C12-C13-C14 -58°,0.58
4,C1-O2-C3-C4 179°; C6-C7-S8-O9 13°; C7-S8-N11-C12 80°; S8-N11-C12-C13 -148°; N11-C12-C13-C14 -179°,0.59
5,C1-O2-C3-C4 178°; C6-C7-S8-O9 -33°; C7-S8-N11-C12 83°; S8-N11-C12-C13 -138°; N11-C12-C13-C14 62°,0.76

## COc1cccc(S(=O)(=O)NCC(C)=O)c1

conformer,shape,energy above the lowest (kcal/mol)
1,C1-O2-C3-C4 -176°; C6-C7-S8-O9 -140°; C7-S8-N11-C12 -53°; S8-N11-C12-C13 104°; N11-C12-C13-C14 -167°,0.00
2,C1-O2-C3-C4 -178°; C6-C7-S8-O9 166°; C7-S8-N11-C12 -57°; S8-N11-C12-C13 98°; N11-C12-C13-C14 -165°,0.61
3,C1-O2-C3-C4 -2°; C6-C7-S8-O9 162°; C7-S8-N11-C12 -60°; S8-N11-C12-C13 96°; N11-C12-C13-C14 -164°,0.69
4,C1-O2-C3-C4 -1°; C6-C7-S8-O9 -20°; C7-S8-N11-C12 -60°; S8-N11-C12-C13 99°; N11-C12-C13-C14 -167°,1.10
5,C1-O2-C3-C4 2°; C6-C7-S8-O9 -37°; C7-S8-N11-C12 62°; S8-N11-C12-C13 -148°; N11-C12-C13-C14 -171°,1.35

## COc1cccc(S(=O)(=O)NCC(C)C)c1

conformer,shape,energy above the lowest (kcal/mol)
1,C1-O2-C3-C4 -178°; C6-C7-S8-O9 26°; C7-S8-N11-C12 62°; S8-N11-C12-C13 162°; N11-C12-C13-C14 174°,0.00
2,C1-O2-C3-C4 -180°; C6-C7-S8-O9 24°; C7-S8-N11-C12 -62°; S8-N11-C12-C13 -159°; N11-C12-C13-C14 63°,0.01
3,C1-O2-C3-C4 -179°; C6-C7-S8-O9 165°; C7-S8-N11-C12 -60°; S8-N11-C12-C13 -155°; N11-C12-C13-C14 65°,0.34
4,C1-O2-C3-C4 1°; C6-C7-S8-O9 -157°; C7-S8-N11-C12 -61°; S8-N11-C12-C13 -161°; N11-C12-C13-C14 -172°,0.66
5,C1-O2-C3-C4 179°; C6-C7-S8-O9 -36°; C7-S8-N11-C12 85°; S8-N11-C12-C13 -150°; N11-C12-C13-C14 -173°,0.93

## COc1cccc(S(=O)(=O)NCCl)c1

conformer,shape,energy above the lowest (kcal/mol)
1,C1-O2-C3-C4 180°; C6-C7-S8-O9 -15°; C7-S8-N11-C12 -71°; S8-N11-C12-Cl13 86°,0.00
2,C1-O2-C3-C4 -1°; C6-C7-S8-O9 -170°; C7-S8-N11-C12 71°; S8-N11-C12-Cl13 -86°,0.47

## COc1cccc(S(=O)(=O)NCN)c1

conformer,shape,energy above the lowest (kcal/mol)
1,C1-O2-C3-C4 180°; C6-C7-S8-O9 -27°; C7-S8-N11-C12 63°; S8-N11-C12-N13 156°; N11-C12-N13-H24 66°,0.00
2,C1-O2-C3-C4 179°; C6-C7-S8-O9 -25°; C7-S8-N11-C12 -64°; S8-N11-C12-N13 -156°; N11-C12-N13-H24 54°,0.07
3,C1-O2-C3-C4 178°; C6-C7-S8-O9 -29°; C7-S8-N11-C12 61°; S8-N11-C12-N13 173°; N11-C12-N13-H24 -73°,0.45
4,C1-O2-C3-C4 1°; C6-C7-S8-O9 -27°; C7-S8-N11-C12 63°; S8-N11-C12-N13 155°; N11-C12-N13-H24 66°,0.63
5,C1-O2-C3-C4 179°; C6-C7-S8-O9 -144°; C7-S8-N11-C12 -85°; S8-N11-C12-N13 168°; N11-C12-N13-H24 68°,1.09